# Computed conformers of C1C[C@@H]2CCOCC[C@H]2C1 (gas phase, atoms numbered as in the SMILES, hydrogens last, ±0.1 kcal/mol)

conformer,shape,ΔE (kcal/mol)
1,differs in other angles,0.00
2,differs in other angles,5.13